# Reaction enthalpies from bond strengths (computed, isolated molecules, 298.15 K, bond dissociation enthalpies in kJ/mol, machine-learned potential, ±2 kJ/mol)

CC(C)CC(=O)O + CCl (chloromethane) → CCC(C)CC(=O)O + Cl (hydrogen chloride): ΔH -28 kJ/mol
  broken: C-H in CC(C)CC(=O)O 427, C-Cl in CCl (chloromethane) 350
  formed: C-C in CCC(C)CC(=O)O 374, H-Cl in Cl (hydrogen chloride) 431